Electron affinities of radicals (calculated, gas phase, 298.15 K, machine-learned potential, ±0.03 eV):

radical: anion | electron affinity (eV)
[CH2]C(=O)Nc1nc2ccc(F)cc2[nH]1: [CH2-]C(=O)Nc1nc2ccc(F)cc2[nH]1 | 2.612
CC(=O)NC1=Nc2ccc(F)cc2[N]1: CC(=O)Nc1nc2ccc(F)cc2[n-]1 | 3.317